Electron affinities of radicals (calculated, isolated molecules, 298.15 K, from a machine-learned potential, ±0.5 kcal/mol)

radical: anion | electron affinity (kcal/mol)
- CC1C[C]1C(=O)O: CC1C[C-]1C(=O)O | 40.6
- NC(=O)[CH]C(N)CCc1ccccc1: NC(=O)[CH-]C(N)CCc1ccccc1 | 43.5
- N#C[C]1CC(Br)C(=O)O1: N#C[C-]1CC(Br)C(=O)O1 | 49.9
- N#CC1C[C](Br)C(=O)O1: N#CC1C[C-](Br)C(=O)O1 | 61.1
- [NH]C(=O)CC(N)CCc1ccccc1: [NH-]C(=O)CC(N)CCc1ccccc1 | 71.8
- CC1CC1C([O])=O: CC1CC1C(=O)[O-] | 77.2